Geometry, calculated (isolated molecules, Å, at the energy minimum):

O=S(=O)(c1ccc2nn[nH]c2c1)[C@@H]1CCCC[C@H]1Sc1nnon1, C13H14N6O3S2:

38
C13H14N6O3S2
C 1.65 0.15 -3.02
C -3.19 0.12 1.65
H -3.02 0.74 2.53
C -0.88 0.56 0.70
C -2.79 -1.32 1.97
N 4.16 0.26 -3.28
H 0.61 -0.77 1.51
N 0.12 4.38 1.59
N 5.14 -0.30 -2.66
H -2.63 0.08 -0.42
C 3.29 -1.03 -1.65
C -0.27 3.17 1.03
C 2.98 -0.16 -2.70
H -4.26 0.17 1.42
N 4.64 -1.09 -1.67
H -1.09 -0.84 3.19
C 2.30 -1.63 -0.86
S -0.31 1.73 1.99
C -2.39 0.66 0.48
H -0.38 -0.25 -2.46
O -0.35 4.63 -0.48
O -1.50 -1.97 -0.98
H -2.65 1.70 0.27
H 1.42 0.81 -3.84
C -1.30 -1.41 2.28
H -3.36 -1.69 2.83
C 0.67 -0.43 -2.25
C -0.42 -0.83 1.17
S -0.30 -1.99 -0.20
N 0.07 5.24 0.68
C 1.00 -1.30 -1.19
H -1.00 -2.44 2.47
H 5.28 -1.60 -1.09
O 0.19 -3.22 0.36
H 2.51 -2.32 -0.06
H -0.34 0.85 -0.20
N -0.56 3.30 -0.23
H -3.04 -1.96 1.12

Rotational constants (GHz): 0.249, 0.177, 0.119

CC(C)(CC(=O)O[C@@H]1C[C@H]1CO)c1cnno1, C11H16N2O4:

33
C11H16N2O4
C 1.20 -0.62 -2.39
H 2.43 -0.07 1.98
H 0.30 1.55 1.41
H -1.87 1.22 2.50
C 0.12 -1.36 0.39
H 0.77 2.08 -1.43
C -1.01 0.84 3.03
H 1.52 0.72 4.12
C -0.49 -1.81 -0.91
H 1.59 -1.59 -2.72
O -2.12 0.64 -1.30
C -1.06 -1.24 -3.27
N -2.34 1.98 -0.84
C 1.61 1.23 3.15
H -0.00 -2.74 -1.21
C -0.28 -0.30 2.41
H -0.94 -0.54 -4.09
H -1.08 0.85 4.11
C -0.82 0.55 -1.59
N -1.24 2.59 -0.87
H -0.69 -2.21 -3.59
H 1.79 -0.30 -1.53
O 1.29 -1.43 0.67
H -1.55 -1.98 -0.77
H 0.16 -1.06 3.04
O 2.71 0.74 2.42
O -0.81 -0.83 1.21
H -2.12 -1.33 -3.05
H 1.80 2.28 3.35
H 1.32 0.09 -3.20
C -0.25 1.75 -1.33
C 0.34 1.05 2.37
C -0.28 -0.77 -2.04

Rotational constants (GHz): 0.693, 0.377, 0.319

N#C[C@@]1(/C=N/O)CCCN[C@@H]1N, C7H12N4O:

24
C7H12N4O
H 1.01 1.52 -0.42
H 1.34 -0.21 -1.92
H -1.76 -1.01 0.41
C 0.96 1.06 0.56
N -2.02 0.97 0.88
H -1.28 -1.75 -1.85
H 0.37 -2.29 0.10
C -0.70 -0.83 -2.01
H -2.16 0.53 -1.48
N -1.22 0.27 -1.20
H 1.92 -1.46 0.16
H -2.15 0.74 1.86
C 0.87 -1.35 -0.14
H 2.49 3.09 2.07
H -1.53 1.86 0.84
C 0.75 -1.08 -1.63
O 2.14 2.79 1.23
H 1.13 -1.93 -2.19
C 0.16 -0.66 2.10
H -0.79 -0.55 -3.06
C 0.21 -0.23 0.70
N 1.50 1.60 1.58
N 0.03 -1.05 3.18
C -1.26 -0.05 0.21

Rotational constants (GHz): 1.156, 0.760, 0.686

N#C[C@@]1(/C=N/O)CCCN[C@H]1N, C7H12N4O:

24
C7H12N4O
N -1.57 -2.01 1.50
H 4.43 -0.79 0.98
H 0.39 1.67 0.09
O 3.66 -0.64 1.54
N -0.59 1.37 1.88
C -0.75 -1.34 1.02
H 1.44 -0.35 2.30
C 0.23 -0.43 0.42
H -0.94 2.31 1.93
H -2.30 0.94 -2.25
H -0.64 1.51 -2.14
H -1.30 0.77 2.29
C 1.50 -0.49 1.23
C -0.83 -0.61 -1.87
C -0.38 1.01 0.50
C 0.44 -0.80 -1.06
H -1.59 -1.33 -1.55
H 0.82 -1.82 -1.12
H -2.32 0.63 0.08
C -1.36 0.81 -1.71
H -0.62 -0.82 -2.92
N -1.57 1.18 -0.32
N 2.61 -0.65 0.63
H 1.23 -0.14 -1.44

Rotational constants (GHz): 1.309, 0.690, 0.648

N#C[C@@]1(/C=N\O)CCCN[C@H]1N, C7H12N4O:

24
C7H12N4O
H 1.70 -0.53 -0.75
N 0.38 -1.12 2.87
O -0.98 -0.82 2.97
N 2.11 1.28 0.16
N 0.56 0.92 -1.66
H -2.12 0.39 -1.04
H 0.16 -0.86 -2.63
H -1.18 -1.09 3.87
C -0.40 0.00 -2.27
H -1.61 -1.35 0.67
C -0.86 -1.06 -0.05
H 0.10 1.80 -1.43
N -1.08 2.14 1.30
C 1.17 0.38 -0.46
H -0.29 -1.95 -0.32
H 2.79 1.58 -0.53
C 0.86 -0.75 1.75
C -0.58 1.13 1.06
H -2.12 -1.20 -1.79
H 1.64 2.11 0.49
C 0.13 -0.08 0.61
C -1.48 -0.46 -1.31
H 1.92 -0.95 1.62
H -0.83 0.49 -3.14

Rotational constants (GHz): 1.388, 0.795, 0.711